Computed conformers (gas phase, atoms numbered as in the SMILES, hydrogens last, from a machine-learned potential, ±0.4 kJ/mol):

**CP(C)CSCC1CCC1**

conformer  shape                                                                   relative energy (kJ/mol)
1          C1-P2-C4-S5 74°; P2-C4-S5-C6 73°; C4-S5-C6-C7 -171°; S5-C6-C7-C8 70°    0.0
2          C1-P2-C4-S5 69°; P2-C4-S5-C6 91°; C4-S5-C6-C7 -66°; S5-C6-C7-C8 -167°   0.4
3          C1-P2-C4-S5 -75°; P2-C4-S5-C6 -74°; C4-S5-C6-C7 176°; S5-C6-C7-C8 66°   0.5
4          C1-P2-C4-S5 50°; P2-C4-S5-C6 -178°; C4-S5-C6-C7 -72°; S5-C6-C7-C8 -67°  1.4
5          C1-P2-C4-S5 46°; P2-C4-S5-C6 -98°; C4-S5-C6-C7 173°; S5-C6-C7-C8 -175°  2.3

**CP(C)CSCS(C)(=O)=O**

conformer  shape                                                                    relative energy (kJ/mol)
1          C1-P2-C4-S5 78°; P2-C4-S5-C6 -157°; C4-S5-C6-S7 78°; S5-C6-S7-C8 60°     0.0
2          C1-P2-C4-S5 -80°; P2-C4-S5-C6 175°; C4-S5-C6-S7 76°; S5-C6-S7-C8 60°     1.3
3          C1-P2-C4-S5 -78°; P2-C4-S5-C6 -63°; C4-S5-C6-S7 -80°; S5-C6-S7-C8 176°   2.8
4          C1-P2-C4-S5 -175°; P2-C4-S5-C6 -66°; C4-S5-C6-S7 -102°; S5-C6-S7-C8 58°  8.3

**CP(C)CSC[N+](=O)[O-]**

conformer  shape                                                                    relative energy (kJ/mol)
1          C1-P2-C4-S5 180°; P2-C4-S5-C6 -67°; C4-S5-C6-N7 -77°; S5-C6-N7-O8 81°    0.0
2          C1-P2-C4-S5 57°; P2-C4-S5-C6 -173°; C4-S5-C6-N7 77°; S5-C6-N7-O8 96°     5.2
3          C1-P2-C4-S5 -179°; P2-C4-S5-C6 -167°; C4-S5-C6-N7 77°; S5-C6-N7-O8 93°   7.0
4          C1-P2-C4-S5 -178°; P2-C4-S5-C6 -168°; C4-S5-C6-N7 -74°; S5-C6-N7-O8 82°  7.7
5          C1-P2-C4-S5 -75°; P2-C4-S5-C6 -96°; C4-S5-C6-N7 65°; S5-C6-N7-O8 80°     11.6

19
CP(C)CSC[N+](=O)[O-] conformer 1, 0.0 kJ/mol
C 1.11 -0.10 2.28
P 0.52 0.73 0.76
C 2.12 1.31 0.07
C 0.29 -0.77 -0.29
S -0.32 -0.36 -1.95
C -1.95 0.25 -1.55
N -2.89 -0.88 -1.25
O -2.84 -1.35 -0.12
O -3.62 -1.26 -2.15
H 0.29 -0.64 2.74
H 1.93 -0.80 2.07
H 1.46 0.65 2.99
H 1.98 1.64 -0.96
H 2.48 2.16 0.65
H 2.88 0.52 0.09
H -0.41 -1.46 0.19
H 1.23 -1.29 -0.46
H -2.34 0.76 -2.42
H -1.92 0.88 -0.67

19
CP(C)CSC[N+](=O)[O-] conformer 2, 5.2 kJ/mol
C -1.37 1.64 1.10
P -0.39 1.91 -0.43
C -1.61 1.37 -1.69
C 0.74 0.46 -0.37
S -0.08 -1.15 -0.31
C 1.32 -2.23 -0.07
N 1.80 -2.19 1.35
O 1.39 -3.06 2.11
O 2.54 -1.27 1.65
H -0.73 1.80 1.97
H -1.80 0.64 1.16
H -2.17 2.38 1.14
H -1.11 1.27 -2.66
H -2.37 2.14 -1.79
H -2.10 0.43 -1.44
H 1.37 0.57 0.51
H 1.38 0.50 -1.26
H 1.00 -3.25 -0.26
H 2.16 -1.94 -0.69

19
CP(C)CSC[N+](=O)[O-] conformer 3, 7.0 kJ/mol
C 0.03 -2.85 0.24
P -0.66 -1.56 -0.87
C 0.86 -1.08 -1.77
C -0.70 -0.19 0.37
S -1.39 1.28 -0.43
C -0.97 2.54 0.77
N 0.48 2.91 0.68
O 0.78 3.86 -0.02
O 1.27 2.21 1.31
H -0.72 -3.15 0.97
H 0.92 -2.49 0.76
H 0.30 -3.72 -0.35
H 0.67 -0.19 -2.37
H 1.14 -1.89 -2.45
H 1.69 -0.88 -1.09
H 0.30 0.03 0.73
H -1.34 -0.48 1.20
H -1.53 3.44 0.53
H -1.14 2.20 1.79

19
CP(C)CSC[N+](=O)[O-] conformer 4, 7.7 kJ/mol
C -0.36 -2.33 -1.51
P -1.09 -0.65 -1.36
C -0.01 0.25 -2.54
C -0.23 -0.17 0.22
S -0.79 1.48 0.69
C 0.40 1.88 1.96
N 0.12 1.12 3.22
O 0.55 -0.03 3.27
O -0.53 1.67 4.09
H -0.61 -2.74 -2.49
H -0.80 -2.99 -0.75
H 0.72 -2.32 -1.39
H 1.04 0.01 -2.40
H -0.30 -0.01 -3.56
H -0.16 1.32 -2.42
H 0.85 -0.17 0.09
H -0.50 -0.88 1.00
H 0.29 2.93 2.20
H 1.41 1.63 1.66

**CP(C)CSC[Si](C)(C)C**

conformer  shape                                                                       relative energy (kJ/mol)
1          C1-P2-C4-S5 -76°; P2-C4-S5-C6 -71°; C4-S5-C6-Si7 172°; S5-C6-Si7-C8 174°    0.0
2          C1-P2-C4-S5 45°; P2-C4-S5-C6 -96°; C4-S5-C6-Si7 176°; S5-C6-Si7-C8 -63°     2.7
3          C1-P2-C4-S5 51°; P2-C4-S5-C6 180°; C4-S5-C6-Si7 -180°; S5-C6-Si7-C8 -179°   2.9
4          C1-P2-C4-S5 176°; P2-C4-S5-C6 71°; C4-S5-C6-Si7 92°; S5-C6-Si7-C8 63°       4.4
5          C1-P2-C4-S5 179°; P2-C4-S5-C6 -170°; C4-S5-C6-Si7 -174°; S5-C6-Si7-C8 -53°  5.9

**CP(C)CSCc1ccc(C(F)(F)F)cc1**

conformer  shape                                                                                          relative energy (kJ/mol)
1          C1-P2-C4-S5 75°; P2-C4-S5-C6 66°; C4-S5-C6-C7 58°; S5-C6-C7-C8 69°; C9-C10-C11-F12 53°         0.0
2          C1-P2-C4-S5 -45°; P2-C4-S5-C6 -133°; C4-S5-C6-C7 64°; S5-C6-C7-C8 69°; C9-C10-C11-F12 -157°    5.7
3          C1-P2-C4-S5 51°; P2-C4-S5-C6 -180°; C4-S5-C6-C7 -61°; S5-C6-C7-C8 110°; C9-C10-C11-F12 22°     6.5
4          C1-P2-C4-S5 -50°; P2-C4-S5-C6 -177°; C4-S5-C6-C7 -63°; S5-C6-C7-C8 109°; C9-C10-C11-F12 -151°  6.7
5          C1-P2-C4-S5 79°; P2-C4-S5-C6 -150°; C4-S5-C6-C7 62°; S5-C6-C7-C8 64°; C9-C10-C11-F12 135°      7.8

**CP(C)CSCc1ccco1**

conformer  shape                                                                    relative energy (kJ/mol)
1          C1-P2-C4-S5 -176°; P2-C4-S5-C6 -66°; C4-S5-C6-C7 -60°; S5-C6-C7-C8 103°  0.0
2          C1-P2-C4-S5 77°; P2-C4-S5-C6 70°; C4-S5-C6-C7 67°; S5-C6-C7-C8 91°       4.4
3          C1-P2-C4-S5 -44°; P2-C4-S5-C6 -160°; C4-S5-C6-C7 65°; S5-C6-C7-C8 -106°  4.6
4          C1-P2-C4-S5 -177°; P2-C4-S5-C6 168°; C4-S5-C6-C7 -64°; S5-C6-C7-C8 104°  7.2
5          C1-P2-C4-S5 -51°; P2-C4-S5-C6 179°; C4-S5-C6-C7 60°; S5-C6-C7-C8 82°     7.8